# Vibrations (calculated, isolated molecules, harmonic)

## CC(C)c1ccc2nc(F)[nH]c2c1, C10H11FN2

Frequencies (harmonic, cm-1): 36, 87, 157, 170, 229, 254, 255, 270, 315, 330, 378, 428, 432, 455, 515, 548, 615, 659, 700, 704, 742, 773, 838, 862, 866, 904, 932, 964, 968, 974, 1043, 1068, 1140, 1144, 1157, 1198, 1240, 1250, 1298, 1332, 1340, 1349, 1392, 1402, 1422, 1479, 1492, 1497, 1497, 1509, 1514, 1543, 1623, 1639, 1690, 3031, 3032, 3034, 3105, 3110, 3116, 3118, 3180, 3181, 3211, 3686
Zero-point energy: 122.1 kcal/mol
Entropy at 298.15 K (vibrations below 60 cm^-1 counted as 60): 433.7 J/(mol K)
Rotational constants (GHz): 2.473, 0.400, 0.372

## O/N=C\c1cncc([C@](O)(F)Nc2ccncc2)c1, C12H11FN4O2

Frequencies (harmonic, cm-1): 5, 29, 39, 56, 111, 114, 137, 175, 210, 252, 300, 307, 318, 330, 375, 384, 390, 415, 453, 461, 500, 540, 544, 557, 598, 631, 650, 672, 687, 721, 737, 748, 799, 830, 860, 885, 900, 918, 938, 959, 966, 973, 990, 1003, 1007, 1043, 1052, 1077, 1088, 1119, 1168, 1187, 1222, 1243, 1258, 1268, 1282, 1316, 1348, 1360, 1369, 1399, 1427, 1442, 1471, 1490, 1500, 1540, 1620, 1629, 1644, 1650, 1694, 3159, 3170, 3171, 3175, 3187, 3210, 3224, 3255, 3603, 3804, 3837
Zero-point energy: 141.8 kcal/mol
Entropy at 298.15 K (vibrations below 60 cm^-1 counted as 60): 534.6 J/(mol K)
Rotational constants (GHz): 0.442, 0.321, 0.255

## Cc1nc(NC(=O)c2ccccc2)nc2ccncc12, C15H12N4O

Frequencies (harmonic, cm-1): 24, 35, 44, 87, 105, 132, 136, 164, 192, 234, 246, 270, 295, 352, 402, 404, 412, 454, 508, 533, 546, 556, 600, 616, 623, 638, 648, 701, 720, 743, 759, 762, 813, 821, 830, 856, 861, 919, 947, 950, 992, 994, 1004, 1009, 1018, 1040, 1043, 1055, 1060, 1100, 1106, 1137, 1174, 1191, 1197, 1246, 1279, 1322, 1331, 1341, 1353, 1374, 1399, 1421, 1434, 1462, 1483, 1485, 1493, 1519, 1531, 1541, 1620, 1629, 1632, 1652, 1657, 1748, 3049, 3116, 3164, 3166, 3182, 3187, 3190, 3198, 3206, 3212, 3215, 3599
Zero-point energy: 155.1 kcal/mol
Entropy at 298.15 K (vibrations below 60 cm^-1 counted as 60): 531.9 J/(mol K)
Rotational constants (GHz): 0.598, 0.236, 0.184

## O=C(N[C@H]1CSc2ncccc21)N[C@H]1CC[C@H]2C[C@]21C(F)F, C15H17F2N3OS

Frequencies (harmonic, cm-1): 17, 29, 42, 57, 71, 76, 107, 134, 143, 160, 184, 198, 232, 247, 277, 295, 320, 351, 367, 377, 399, 437, 454, 479, 485, 526, 552, 558, 568, 612, 633, 635, 660, 712, 742, 754, 764, 779, 789, 808, 842, 864, 877, 904, 935, 960, 966, 972, 992, 993, 1006, 1016, 1049, 1060, 1065, 1073, 1081, 1090, 1102, 1106, 1120, 1132, 1147, 1164, 1193, 1202, 1211, 1231, 1236, 1240, 1268, 1274, 1292, 1301, 1318, 1337, 1344, 1353, 1357, 1373, 1390, 1419, 1433, 1452, 1481, 1489, 1497, 1501, 1518, 1521, 1553, 1608, 1634, 1747, 3052, 3052, 3071, 3084, 3098, 3115, 3116, 3123, 3142, 3155, 3180, 3187, 3199, 3214, 3235, 3598, 3611
Zero-point energy: 195.2 kcal/mol
Entropy at 298.15 K (vibrations below 60 cm^-1 counted as 60): 600.5 J/(mol K)
Rotational constants (GHz): 0.605, 0.130, 0.118

## O=C(N[C@H]1CSc2ncccc21)N[C@H]1CC[C@@H]2C[C@@]21C(F)F, C15H17F2N3OS

Frequencies (harmonic, cm-1): 16, 31, 41, 59, 76, 90, 101, 130, 152, 157, 173, 200, 225, 243, 276, 312, 344, 355, 362, 395, 426, 432, 461, 478, 484, 515, 526, 566, 573, 593, 629, 637, 702, 718, 742, 757, 775, 784, 802, 808, 834, 855, 867, 903, 915, 938, 958, 966, 992, 1004, 1010, 1016, 1028, 1056, 1064, 1072, 1080, 1085, 1098, 1103, 1121, 1123, 1147, 1157, 1190, 1207, 1212, 1230, 1236, 1241, 1261, 1274, 1292, 1300, 1314, 1337, 1339, 1344, 1351, 1382, 1392, 1407, 1433, 1447, 1478, 1489, 1495, 1504, 1518, 1521, 1558, 1608, 1634, 1741, 3039, 3071, 3079, 3094, 3110, 3117, 3129, 3131, 3152, 3153, 3180, 3187, 3196, 3213, 3248, 3604, 3615
Zero-point energy: 195.3 kcal/mol
Entropy at 298.15 K (vibrations below 60 cm^-1 counted as 60): 598.0 J/(mol K)
Rotational constants (GHz): 0.607, 0.133, 0.122

## NC(=O)C[C@](N)(O)c1ccncc1, C8H11N3O2

Frequencies (harmonic, cm-1): 34, 51, 81, 97, 206, 242, 245, 257, 329, 346, 369, 381, 391, 481, 497, 521, 564, 595, 638, 653, 677, 689, 762, 807, 835, 877, 897, 904, 938, 963, 990, 1009, 1009, 1081, 1090, 1101, 1122, 1154, 1234, 1246, 1255, 1264, 1280, 1295, 1355, 1424, 1439, 1456, 1474, 1532, 1609, 1631, 1647, 1668, 1742, 3058, 3113, 3171, 3174, 3208, 3226, 3497, 3581, 3607, 3702, 3750
Zero-point energy: 122.3 kcal/mol
Entropy at 298.15 K (vibrations below 60 cm^-1 counted as 60): 453.6 J/(mol K)
Rotational constants (GHz): 1.900, 0.440, 0.420